Distorted molecules: calculated positions (Å) and forces (eV/Å, ±0.009); atoms in the order of the SMILES, hydrogens last

C=C[C@@H](OC/C=C\[C@H]1CO1)c1ccncc1

Energy above the relaxed shape: 1.116 eV

atom x y z Fx Fy Fz
C1 1.138 1.854 2.849 -0.015 0.024 0.000
C2 0.318 1.967 1.807 -0.165 -0.268 -0.106
C3 0.285 1.000 0.652 -1.310 0.257 -0.843
O4 1.307 0.024 0.750 -0.579 -0.074 0.061
C5 2.502 0.412 0.092 -0.024 0.016 -0.060
C6 2.403 0.383 -1.411 0.004 -0.005 -0.012
C7 1.664 -0.460 -2.139 -0.001 0.005 0.001
C8 0.811 -1.554 -1.635 0.011 0.008 -0.014
C9 -0.537 -1.744 -2.183 0.004 -0.001 -0.006
O10 0.535 -2.585 -2.598 -0.006 0.014 0.006
C11 -1.164 0.336 0.484 10.647 -4.475 9.404
C12 -1.310 -0.804 1.410 -1.698 0.995 -1.781
C13 -2.541 -1.438 1.300 1.141 -0.119 0.705
N14 -3.505 -1.057 0.454 -0.331 0.811 -0.869
C15 -3.243 -0.001 -0.316 -1.207 -0.930 0.146
C16 -2.039 0.697 -0.289 -6.620 3.307 -6.347
H17 1.847 1.042 2.909 0.001 -0.016 0.013
H18 1.109 2.570 3.657 0.013 0.004 -0.007
H19 -0.400 2.777 1.754 0.010 0.004 0.001
H20 0.402 1.559 -0.284 0.231 0.116 0.006
H21 2.803 1.411 0.419 -0.008 0.003 0.003
H22 3.264 -0.288 0.438 -0.013 -0.002 0.009
H23 2.993 1.124 -1.936 0.003 -0.003 0.001
H24 1.671 -0.364 -3.220 0.002 -0.001 0.011
H25 0.999 -1.918 -0.636 -0.002 -0.007 0.012
H26 -0.895 -1.055 -2.939 -0.002 0.000 -0.008
H27 -1.293 -2.216 -1.568 -0.008 -0.010 0.005
H28 -0.567 -1.161 2.109 0.154 0.339 -0.208
H29 -2.768 -2.295 1.919 -0.056 -0.044 0.009
H30 -4.030 0.297 -0.998 -0.030 -0.023 0.010
H31 -1.882 1.533 -0.956 -0.149 0.072 -0.143

C=CCC(=O)O[C@@H](C)Cc1ccco1

Energy above the relaxed shape: 4.700 eV

atom x y z Fx Fy Fz
C1 0.728 -3.999 -2.624 0.002 0.005 -0.004
C2 0.217 -3.343 -1.585 0.013 -0.007 0.001
C3 0.202 -1.853 -1.477 0.022 0.004 0.014
C4 0.726 -1.357 -0.153 -0.002 -0.180 -0.029
O5 0.849 -2.023 0.844 -0.020 0.054 -0.016
O6 1.004 -0.045 -0.220 -0.026 0.121 0.144
C7 1.359 0.599 1.021 1.243 -0.434 -0.089
C8 1.984 1.918 0.633 -0.109 0.036 0.001
C9 0.119 0.753 1.906 9.486 -5.834 5.730
C10 -0.883 1.033 1.235 -14.434 15.837 -6.461
C11 -1.491 2.691 1.205 1.087 -3.350 -0.286
C12 -2.630 2.694 0.336 1.971 -0.017 1.535
C13 -2.767 1.420 -0.101 0.561 -0.355 0.320
O14 -1.800 0.625 0.430 -0.615 -5.125 -1.709
H15 1.179 -3.473 -3.456 -0.005 0.000 0.007
H16 0.709 -5.077 -2.670 -0.001 -0.001 0.002
H17 -0.216 -3.889 -0.756 -0.006 -0.004 -0.003
H18 0.766 -1.385 -2.282 -0.002 0.005 -0.012
H19 -0.820 -1.467 -1.543 -0.009 0.003 -0.006
H20 2.075 -0.038 1.540 0.053 0.015 -0.051
H21 1.264 2.537 0.100 -0.024 0.016 0.029
H22 2.846 1.751 -0.011 -0.021 -0.027 0.025
H23 2.313 2.450 1.524 0.001 0.003 0.013
H24 0.401 1.345 2.778 -0.524 0.249 -0.254
H25 -0.189 -0.231 2.257 1.137 -0.972 0.857
H26 -1.078 3.522 1.749 0.062 0.088 0.146
H27 -3.260 3.526 0.080 -0.014 0.045 0.015
H28 -3.468 0.935 -0.755 0.175 -0.173 0.079